**Bond dissociation enthalpies (calculated, isolated molecules, 298.15 K, some bonds left out, from a machine-learned potential, ±2 kJ/mol)**

C[Si](C)(C)C(=O)CCC(=O)Br

bond: radicals formed; bond dissociation enthalpy (kJ/mol)
C-Br: C[Si](C)(C)C(=O)CC[C]=O + [Br] (bromine atom); 294.5
C-C: C[Si](C)(C)[C]=O + [CH2]CC(=O)Br; 317.9
C-Si: C[Si](C)C + O=[C]CCC(=O)Br; 328.0
C-C: [CH2]C(=O)[Si](C)(C)C + [CH2]C(=O)Br; 334.2
C-Si: [CH3] (methyl radical) + C[Si](C)C(=O)CCC(=O)Br; 376.2
C-H: C[Si](C)(C)C(=O)[CH]CC(=O)Br + [H] (hydrogen atom); 387.1
C-H: C[Si](C)(C)C(=O)C[CH]C(=O)Br + [H] (hydrogen atom); 388.0
C-H: [CH2][Si](C)(C)C(=O)CCC(=O)Br + [H] (hydrogen atom); 420.9

O=S(=O)(Nc1ccoc1)c1cnsn1

N-S: O=[S](=O)c1cnsn1 + [NH]c1ccoc1; 261.3
C-S: O=[S](=O)Nc1ccoc1 + [c]1cnsn1; 340.4
N-H: O=S(=O)([N]c1ccoc1)c1cnsn1 + [H] (hydrogen atom); 369.1
C-N: [NH]S(=O)(=O)c1cnsn1 + [c]1ccoc1; 463.7
C-H: O=S(=O)(Nc1ccoc1)c1[c]nsn1 + [H] (hydrogen atom); 485.0
C-H: O=S(=O)(Nc1c[c]oc1)c1cnsn1 + [H] (hydrogen atom); 502.7
C-H: O=S(=O)(Nc1[c]occ1)c1cnsn1 + [H] (hydrogen atom); 506.2
C-H: O=S(=O)(Nc1[c]coc1)c1cnsn1 + [H] (hydrogen atom); 506.9

NCC1CCCC(CO)N1

C-C: [CH2]N + OCC1CCC[CH]N1; 327.3
C-C: NCC1CCC[CH]N1 + [CH2]O; 341.9
C-N: [NH2] (amino radical) + [CH2]C1CCCC(CO)N1; 366.8
C-H: NC[C]1CCCC(CO)N1 + [H] (hydrogen atom); 379.6
C-H: NCC1CCC[C](CO)N1 + [H] (hydrogen atom); 384.1
C-H: N[CH]C1CCCC(CO)N1 + [H] (hydrogen atom); 388.5
C-H: NCC1CCCC([CH]O)N1 + [H] (hydrogen atom); 394.2
N-H: NCC1CCCC(CO)[N]1 + [H] (hydrogen atom); 399.7
C-O: [CH2]C1CCCC(CN)N1 + [OH] (hydroxyl radical); 403.0
C-H: NCC1C[CH]CC(CO)N1 + [H] (hydrogen atom); 414.3
C-H: NCC1CC[CH]C(CO)N1 + [H] (hydrogen atom); 419.7
C-H: NCC1[CH]CCC(CO)N1 + [H] (hydrogen atom); 421.8
N-H: [NH]CC1CCCC(CO)N1 + [H] (hydrogen atom); 425.0
O-H: NCC1CCCC(C[O])N1 + [H] (hydrogen atom); 447.4